Conformers of CS[C@@H]1CC[C@H]2[C@@H](C1)C[C@@](NN)(P(C)C)[C@H]1C[C@@H]21 (calculated, isolated molecules, atoms numbered as in the SMILES, hydrogens last, machine-learned potential, ±0.4 kJ/mol)

conformer	shape	ΔE (kJ/mol)
1	C1-S2-C3-C4 -67°; C9-C10-N11-N12 67°; C10-N11-N12-H34 28°; C9-C10-P13-C14 180°	0.00
2	C1-S2-C3-C4 59°; C9-C10-N11-N12 67°; C10-N11-N12-H34 27°; C9-C10-P13-C14 -180°	2.26
3	C1-S2-C3-C4 -71°; C9-C10-N11-N12 -177°; C10-N11-N12-H34 85°; C9-C10-P13-C14 -40°	2.28
4	C1-S2-C3-C4 -179°; C9-C10-N11-N12 65°; C10-N11-N12-H34 30°; C9-C10-P13-C14 65°	5.05
5	C1-S2-C3-C4 -166°; C9-C10-N11-N12 -170°; C10-N11-N12-H34 40°; C9-C10-P13-C14 59°	6.25